## Computed conformers (gas phase, atoms numbered as in the SMILES, hydrogens last, ±0.004 eV)

### C#CC[C@@H](CN)C(=O)OC

| conformer | shape | ΔE (eV) |
| --- | --- | --- |
| 1 | C2-C3-C4-C5 57°; C3-C4-C5-N6 62°; C4-C5-N6-H17 163°; C3-C4-C7-O8 1°; C4-C7-O9-C10 179° | 0.000 |
| 2 | C2-C3-C4-C5 -66°; C3-C4-C5-N6 -173°; C4-C5-N6-H17 -62°; C3-C4-C7-O8 -123°; C4-C7-O9-C10 -178° | 0.017 |
| 3 | C2-C3-C4-C5 175°; C3-C4-C5-N6 51°; C4-C5-N6-H17 59°; C3-C4-C7-O8 -58°; C4-C7-O9-C10 -180° | 0.026 |
| 4 | C2-C3-C4-C5 64°; C3-C4-C5-N6 56°; C4-C5-N6-H17 -176°; C3-C4-C7-O8 -32°; C4-C7-O9-C10 177° | 0.029 |
| 5 | C2-C3-C4-C5 67°; C3-C4-C5-N6 -171°; C4-C5-N6-H17 -51°; C3-C4-C7-O8 153°; C4-C7-O9-C10 -176° | 0.046 |

### CC(=O)O[C@@H]1C[C@@H](CN)C(=O)O1

| conformer | shape | ΔE (eV) |
| --- | --- | --- |
| 1 | C1-C2-O4-C5 -178°; C2-O4-C5-C6 -86°; C6-C7-C8-N9 61°; C7-C8-N9-H22 79° | 0.000 |
| 2 | C1-C2-O4-C5 -175°; C2-O4-C5-C6 -162°; C6-C7-C8-N9 -172°; C7-C8-N9-H22 -64° | 0.022 |
| 3 | C1-C2-O4-C5 -175°; C2-O4-C5-C6 -163°; C6-C7-C8-N9 -178°; C7-C8-N9-H22 65° | 0.043 |
| 4 | C1-C2-O4-C5 -178°; C2-O4-C5-C6 -85°; C6-C7-C8-N9 -177°; C7-C8-N9-H22 -54° | 0.056 |
| 5 | C1-C2-O4-C5 -175°; C2-O4-C5-C6 -161°; C6-C7-C8-N9 -68°; C7-C8-N9-H22 -170° | 0.068 |